**Calculated bonds broken and formed (gas phase, 298.15 K, bond dissociation enthalpies in kcal/mol, machine-learned potential, ±0.5 kcal/mol)**

C=CC1CC1C#CC + ClCl -> Cl + C=CC1C(Cl)C1C#CC; broken H-C in C=CC1CC1C#CC 109.6, Cl-Cl in ClCl 57.8; formed H-Cl in Cl 103.0, C-Cl in C=CC1C(Cl)C1C#CC 90.9; ΔH 167.4 - 193.9 = -26.5 kcal/mol

ClCC1CCCC1 + O -> OC(Cl)C1CCCC1 + [H][H]; broken C-H in ClCC1CCCC1 97.4, O-H in O 118.6; formed C-O in OC(Cl)C1CCCC1 96.3, H-H in [H][H] 104.1; ΔH 216.0 - 200.4 = 15.6 kcal/mol

COC(C)=NCC(C)C + CCl -> C + COC(CCl)=NCC(C)C; broken H-C in COC(C)=NCC(C)C 95.4, C-Cl in CCl 83.6; formed H-C in C 104.7, C-Cl in COC(CCl)=NCC(C)C 74.8; ΔH 179.0 - 179.5 = -0.5 kcal/mol

CN(C)COCC1CC1 + CCl -> C + CN(C)C(Cl)OCC1CC1; broken H-C in CN(C)COCC1CC1 93.7, C-Cl in CCl 83.6; formed H-C in C 104.7, C-Cl in CN(C)C(Cl)OCC1CC1 86.3; ΔH 177.3 - 191.0 = -13.7 kcal/mol